Relaxed molecules, computed positions (Å). Atoms in the order of the SMILES, hydrogens last

{"atoms": ["C", "C", "C", "C", "O", "C", "C", "O", "O", "C", "C", "O", "H", "H", "H", "H", "H", "H", "H", "H", "H", "H"],
 "positions": [[-2.348, 1.932, 1.895], [-2.046, 0.74, 1.362], [-1.094, 0.59, 0.286], [-0.801, -0.593, -0.293], [-1.457, -1.72, 0.068], [-0.652, -2.896, 0.216], [0.114, -0.675, -1.451], [0.134, -1.544, -2.267], [0.97, 0.433, -1.585], [2.077, 0.381, -0.788], [2.922, 1.6, -0.971], [2.303, -0.546, -0.061], [-1.89, 2.841, 1.529], [-3.058, 2.022, 2.704], [-2.515, -0.161, 1.733], [-0.613, 1.476, -0.103], [-1.266, -3.599, 0.771], [0.252, -2.668, 0.78], [-0.39, -3.31, -0.754], [2.335, 2.489, -0.749], [3.243, 1.665, -2.008], [3.783, 1.542, -0.314]]}

Bonds of each atom but hydrogen, with their lengths:
C1: C2 1.340, H13 1.082, H14 1.080
C2: C1 1.340, C3 1.444, H15 1.081
C3: C2 1.444, C4 1.349, H16 1.081
C4: C3 1.349, O5 1.353, C7 1.478
O5: C4 1.353, C6 1.433
C6: O5 1.433, H17 1.086, H18 1.090, H19 1.087
C7: C4 1.478, O8 1.192, O9 1.407
O8: C7 1.192
O9: C7 1.407, C10 1.365
C10: O9 1.365, C11 1.494, O12 1.200
C11: C10 1.494, H20 1.088, H21 1.087, H22 1.085
O12: C10 1.200

Double bonds: C1=C2, C3=C4, C7=O8, C10=O12

SMILES: C=C/C=C(\OC)C(=O)OC(C)=O


{"atoms": ["C", "C", "C", "C", "C", "C", "C", "C", "N", "O", "O", "C", "C", "C", "O", "O", "H", "H", "H", "H", "H", "H", "H", "H", "H", "H", "H", "H", "H"],
 "positions": [[-0.407, -1.95, 3.608], [-1.08, -0.856, 2.791], [-0.353, -0.547, 1.482], [-1.057, 0.584, 0.72], [-0.347, 0.951, -0.554], [0.749, 1.816, -0.526], [1.443, 2.128, -1.686], [1.022, 1.56, -2.878], [1.752, 1.879, -4.11], [1.376, 1.35, -5.146], [2.692, 2.655, -4.027], [-0.062, 0.701, -2.945], [-0.744, 0.4, -1.773], [-0.335, -1.784, 0.616], [-1.315, -2.291, 0.131], [0.903, -2.28, 0.438], [0.62, -1.681, 3.852], [-0.386, -2.894, 3.064], [-0.942, -2.12, 4.54], [-2.106, -1.143, 2.553], [-1.13, 0.066, 3.372], [0.68, -0.264, 1.69], [-2.076, 0.266, 0.502], [-1.111, 1.453, 1.378], [1.061, 2.253, 0.413], [2.29, 2.796, -1.681], [-0.357, 0.285, -3.896], [-1.59, -0.273, -1.801], [0.808, -3.059, -0.127]]}

Bonds of each atom but hydrogen, with their lengths:
C1: C2 1.522, H17 1.089, H18 1.090, H19 1.088
C2: C1 1.522, C3 1.529, H20 1.092, H21 1.091
C3: C2 1.529, C4 1.535, C14 1.510, H22 1.091
C4: C3 1.535, C5 1.504, H23 1.089, H24 1.091
C5: C4 1.504, C6 1.397, C13 1.395
C6: C5 1.397, C7 1.387, H25 1.082
C7: C6 1.387, C8 1.386, H26 1.079
C8: C7 1.386, N9 1.467, C12 1.385
N9: C8 1.467, O10 1.223, O11 1.222
O10: N9 1.223
O11: N9 1.222
C12: C8 1.385, C13 1.389, H27 1.079
C13: C5 1.395, C12 1.389, H28 1.081
C14: C3 1.510, O15 1.205, O16 1.345
O15: C14 1.205
O16: C14 1.345, H29 0.967

Double bonds: N9=O10, C14=O15
Aromatic bonds: C5:C6, C5:C13, C6:C7, C7:C8, C8:C12, C12:C13

SMILES: CC[C@H](Cc1ccc([N+](=O)[O-])cc1)C(=O)O